**Computed geometry and vibrations of NC(=O)[C@@H]1CCC[C@H]2NCCCC[C@H]2C1, C12H22N2O (isolated molecules, Å, at the energy minimum)**

37
NC(=O)[C@@H]1CCC[C@H]2NCCCC[C@H]2C1 C12H22N2O
H -0.0817 2.8841 -1.9182
H -1.8170 -1.4964 1.0498
C -1.4498 1.2843 -1.5850
O -1.4609 -0.3838 -3.3392
H 1.8109 1.5500 -2.7909
H 0.4821 -1.1153 3.7091
C -1.2225 0.9349 -0.1049
C -0.2298 1.8669 -2.2916
H -0.8090 1.8020 0.4160
H -0.5626 -2.9217 2.3725
H -2.2413 2.0409 -1.6252
H -3.6471 -0.0127 -1.1069
C -0.8569 -1.0635 1.3416
H -0.4582 1.9430 -3.3544
H 1.7142 -0.8635 -0.0361
H -2.1920 0.7489 0.3637
H 0.5843 -2.6642 1.0802
C 1.0456 -1.6375 2.9323
C 1.0796 1.1010 -2.1172
C 2.1060 -0.6982 2.3823
C 1.1683 0.0477 0.2485
H 1.5538 -2.4775 3.4121
C -0.3295 -0.2899 0.1296
H 2.8096 -1.2790 1.7659
N -3.1279 -0.4709 -1.8301
H 0.9545 0.0684 -2.4461
H 2.2320 1.1506 1.5759
H -1.0651 -0.3508 2.1440
H -0.4230 -0.9501 -0.7390
N 1.5431 0.4120 1.6177
H -3.5743 -1.1961 -2.3610
C 1.6323 1.1572 -0.6925
H 2.7241 1.1179 -0.7190
C 0.0553 -2.1597 1.8946
C -1.9920 0.0793 -2.3474
H 1.3717 2.1231 -0.2467
H 2.6733 -0.2812 3.2154

Frequencies (harmonic, cm-1): 44, 63, 86, 119, 144, 200, 218, 233, 259, 283, 310, 330, 333, 358, 380, 422, 448, 463, 510, 520, 544, 554, 615, 645, 713, 734, 766, 809, 831, 851, 859, 885, 893, 932, 954, 975, 991, 1000, 1024, 1037, 1066, 1082, 1086, 1109, 1117, 1121, 1158, 1167, 1189, 1208, 1211, 1232, 1243, 1252, 1270, 1290, 1296, 1312, 1327, 1349, 1352, 1369, 1374, 1377, 1379, 1387, 1399, 1403, 1403, 1409, 1421, 1428, 1479, 1480, 1491, 1494, 1496, 1500, 1504, 1511, 1512, 1625, 1758, 2936, 2949, 3006, 3008, 3017, 3020, 3021, 3025, 3027, 3033, 3041, 3058, 3064, 3067, 3069, 3070, 3077, 3090, 3094, 3530, 3606, 3745
Zero-point energy: 888.4 kJ/mol
Entropy at 298.15 K (vibrations below 60 cm^-1 counted as 60): 489.3 J/(mol K)
Rotational constants (GHz): 1.015, 0.424, 0.340